Bonds broken and formed, calculated (isolated molecules, 298.15 K, bond dissociation enthalpies in kcal/mol, ±0.5 kcal/mol)

CS(=O)(=O)C1CCN(O)CC1 + C (methane) -> CN1CCC(S(C)(=O)=O)CC1 + O (water)
Broken: N-O in CS(=O)(=O)C1CCN(O)CC1 64.0, C-H in C (methane) 104.7
Formed: N-C in CN1CCC(S(C)(=O)=O)CC1 81.7, O-H in O (water) 118.6
ΔH = 168.7 - 200.3 = -31.6 kcal/mol

CC(OS(C)(=O)=O)C(=O)O + S (hydrogen sulfide) -> CC(S)C(=O)O + CS(=O)(=O)O
Broken: C-O in CC(OS(C)(=O)=O)C(=O)O 80.2, S-H in S (hydrogen sulfide) 90.9
Formed: C-S in CC(S)C(=O)O 66.1, O-H in CS(=O)(=O)O 108.0
ΔH = 171.1 - 174.1 = -3.0 kcal/mol

Oc1cncnc1 + S (hydrogen sulfide) -> Oc1cnc(S)nc1 + [H][H] (hydrogen)
Broken: C-H in Oc1cncnc1 110.2, S-H in S (hydrogen sulfide) 90.9
Formed: C-S in Oc1cnc(S)nc1 87.3, H-H in [H][H] (hydrogen) 104.1
ΔH = 201.1 - 191.4 = 9.7 kcal/mol

C=CC(Br)OC(C)=N + [H][H] (hydrogen) -> C (methane) + C=CC(Br)OC=N
Broken: C-C in C=CC(Br)OC(C)=N 96.7, H-H in [H][H] (hydrogen) 104.1
Formed: C-H in C (methane) 104.7, C-H in C=CC(Br)OC=N 102.1
ΔH = 200.8 - 206.8 = -6.0 kcal/mol

C=CCC=CCOC(C)=O + OO (hydrogen peroxide) -> C=CCC=CCO + CC(=O)OO (peracetic acid)
Broken: C-O in C=CCC=CCOC(C)=O 74.2, O-O in OO (hydrogen peroxide) 50.1
Formed: C-O in C=CCC=CCO 79.4, O-O in CC(=O)OO (peracetic acid) 45.8
ΔH = 124.3 - 125.2 = -0.9 kcal/mol